## Reaction enthalpies from bond strengths, calculated (isolated molecules, 298.15 K, bond dissociation enthalpies in kcal/mol, ±0.5 kcal/mol)

C=Cc1nc(OC)c[nH]1 + Br (hydrogen bromide) → CBr (bromomethane) + C=Cc1nc(O)c[nH]1; broken C-O in C=Cc1nc(OC)c[nH]1 59.0, Br-H in Br (hydrogen bromide) 87.2; formed C-Br in CBr (bromomethane) 70.2, O-H in C=Cc1nc(O)c[nH]1 82.4; ΔH 146.2 - 152.6 = -6.4 kcal/mol